## Geometry (calculated, isolated molecules, Å, at the energy minimum)

25
C8H13NO2S
O 2.4323 1.5042 0.7359
C -0.1095 -1.3614 -0.7431
H -1.5143 -2.6806 0.1953
C -1.5344 -1.7880 -0.4319
C 0.1199 0.1122 1.3206
H 1.5655 4.1217 0.6050
C 1.2873 3.4028 -0.1633
H 0.7268 -1.9271 1.1620
H -2.0464 -2.0593 -1.3561
H 0.6982 0.2155 2.2405
H -0.6658 1.9034 0.5228
S -1.5739 -0.2030 1.8563
H -3.3157 -1.0062 0.5183
H -0.1202 -0.4520 -1.3596
C 0.6997 -1.0479 0.5153
C 1.3717 2.0173 0.4256
H 1.6787 -2.1382 -1.7874
C 0.6291 -2.3948 -1.5518
O 0.1537 -3.4381 -1.9283
H 0.2960 3.6460 -0.5389
H 2.0115 3.4803 -0.9696
C -2.3062 -0.6829 0.2687
H -2.3925 0.1944 -0.3744
H 1.7262 -0.7855 0.2558
N 0.1823 1.3672 0.5822
SMILES: CC(=O)N[C@@H]1C[C@@H](C=O)CCS1

26
C12H12OS
H -0.7475 3.4825 0.7377
H -1.1832 -2.8162 0.4862
C 0.0792 0.0753 -0.9173
H 1.5130 -2.1973 0.0490
C -0.5150 2.5323 0.2750
C 0.2650 -0.8177 2.6995
C 0.1833 -0.5358 -3.8395
C -0.2599 1.4111 1.1059
C 0.0464 0.1673 0.4988
H 0.9700 -2.9740 1.5344
C -0.1726 1.1785 -1.6974
C 0.6712 -2.2919 0.7347
C -0.3042 1.5126 2.5165
C 0.3193 -0.9588 1.3324
H 0.4754 -1.6754 3.3261
S -0.1691 1.1803 -3.4517
H 0.2771 -0.8849 -1.3659
H -0.5441 2.4687 2.9631
C -0.4722 2.4251 -1.0857
H 0.1636 -0.6023 -4.9245
H -0.6715 3.2856 -1.7106
H -0.5762 -1.1955 -3.4259
H 1.1685 -0.8264 -3.4817
H -0.0857 0.4976 4.3786
C -0.0494 0.4189 3.3016
O -0.3815 -2.8595 -0.0395
SMILES: CSc1ccc2cccc(CO)c2c1

23
C6H13NO2S
H 2.4044 0.4817 2.8326
S 0.5651 0.5803 1.4420
H -2.0859 -1.1659 -1.9689
H 1.9201 -1.1112 -1.1444
H 0.9288 -1.7463 0.1755
H -1.6501 -1.5838 -0.3049
H 1.0668 1.0984 -0.7466
O 0.2926 1.9607 1.7236
H 0.1506 -1.3119 -2.5769
H 2.8727 1.0248 1.2000
H -0.9276 0.9430 -1.8123
N -0.0575 -1.6545 -1.6465
H 2.5499 -0.7155 1.5191
C -1.3179 -1.0623 -1.2052
C 2.2835 0.3082 1.7656
C -1.0105 0.4012 -0.8666
C 0.4423 0.3160 -0.3157
C 0.9225 -1.1100 -0.7107
H -2.2217 0.5618 0.9257
O -0.1754 -0.4483 2.1192
H -1.8416 2.1138 0.1875
H -3.0274 1.0443 -0.5685
C -2.0836 1.0753 -0.0237
SMILES: C[C@@H]1CNC[C@@H]1S(C)(=O)=O

21
C7H11NOS
H -2.3869 -1.6723 2.0097
C 1.0579 -1.1187 -0.1422
C -2.4776 0.2270 0.8539
H -0.1486 1.8542 -1.0359
C 2.1212 -0.4483 -0.9922
H -0.5598 0.0175 1.9265
C -2.1558 -1.2294 1.0538
H 1.4472 -1.1812 0.8774
O 3.1579 -0.9225 -1.3848
C 0.4876 1.1853 -0.4608
H 3.4523 2.3199 -0.9424
C -0.1513 -0.1856 -0.2125
H 0.7454 1.6779 0.4830
N 1.6920 0.8517 -1.2130
H -2.8108 0.5337 -0.1271
C -1.0487 -0.2177 0.9884
H -2.9259 0.7641 1.6748
H 0.8706 -2.1305 -0.4909
H -2.2753 -1.8880 0.2057
S 2.6470 2.0087 -1.9739
H -0.7385 -0.4460 -1.0974
SMILES: O=C1C[C@@H](C2CC2)CN1S

18
C6H8O3S
C -1.7666 0.1043 0.1535
O 1.7756 -0.3989 1.3837
O -0.1100 0.9165 -2.6611
C -0.7263 -0.1149 0.9011
H -0.6618 -2.8906 0.6854
H 1.0661 -3.2466 0.9703
H -0.5150 2.7773 -1.0174
C -0.0023 1.9597 -0.5156
C -0.9305 1.3124 0.5020
O 1.4022 0.1181 -1.2619
C 0.4207 0.9732 -1.5835
H -1.3124 2.0052 1.2458
H 1.6674 0.1734 -0.3197
H 0.8720 2.3588 0.0012
S 0.4872 -1.0847 1.6990
H -2.6100 -0.2692 -0.3961
C 0.3545 -2.5068 0.6131
H 0.5891 -2.1874 -0.3996
SMILES: C[S@@](=O)C1=C[C@@H]1CC(=O)O

38
C13H21NO3
C -0.8626 2.2600 -1.2267
C 1.1882 -2.4933 -0.7758
C -0.2066 -2.7160 -1.3282
H 2.0580 -0.8588 2.3417
H -0.8965 -1.5369 -2.9999
C 1.2478 -0.4181 0.4301
H -0.1523 -3.4934 -2.0929
H -2.2931 0.7368 -1.8193
O 1.1639 -1.8318 0.4786
C 0.0320 2.6223 1.0499
H -0.4320 3.0449 -1.8447
H -0.9602 2.6126 1.5297
H 0.6195 0.5963 3.5277
C -0.0423 0.2376 -0.0740
C 1.6197 0.0217 1.8622
H 2.0793 -0.1261 -0.2230
H -1.5125 -0.0838 3.0028
H 1.8230 -1.9415 -1.4775
O 0.8913 3.3884 1.4316
H -1.6825 -1.0594 0.5034
H -1.1862 1.1697 -3.1079
H 0.6296 0.0138 -2.0771
H 1.1797 1.9441 -0.5679
H -0.7964 -3.1319 -0.5096
H -1.7321 2.6931 -0.7281
O 2.6164 1.0079 1.9022
C -0.7310 -0.3567 2.2956
H -1.9588 -1.4945 -1.6273
C -1.2110 -0.1424 0.8550
H -1.9755 0.6363 0.8208
N 0.4281 0.4973 2.5402
H 1.6597 -3.4579 -0.5892
C -1.2593 1.0147 -2.0324
C 0.1706 1.7732 -0.1848
H 2.2112 1.8676 1.7317
H -0.4946 -1.4151 2.4489
C -0.9043 -1.4757 -1.9095
C -0.3280 -0.1050 -1.5561
SMILES: O=C[C@@H]1CC[C@@H]2CCCO[C@@H]3[C@@H](O)NCC[C@@]213